Reaction enthalpies from bond strengths (computed, isolated molecules, 298.15 K, bond dissociation enthalpies in kcal/mol, ±0.5 kcal/mol)

C1OC1C1CC1C1CO1 + hydrogen bromide (Br) -> BrC1CC1C1CO1 + ethylene oxide (C1CO1)
Broken: C-C in C1OC1C1CC1C1CO1 106.4, Br-H in hydrogen bromide (Br) 87.2
Formed: C-Br in BrC1CC1C1CO1 78.1, C-H in ethylene oxide (C1CO1) 103.9
ΔH = 193.6 - 182.0 = 11.6 kcal/mol